Reaction enthalpies from bond strengths, calculated (isolated molecules, 298.15 K, bond dissociation enthalpies in kcal/mol, ±0.5 kcal/mol):

NCc1ccc(S)cn1 + chloromethane (CCl) → CCc1ccc(S)cn1 + NCl: ΔH 18.1 kcal/mol
  broken: C-N in NCc1ccc(S)cn1 73.8, C-Cl in chloromethane (CCl) 83.6
  formed: C-C in CCc1ccc(S)cn1 78.0, N-Cl in NCl 61.3